Relaxed molecules: calculated positions (Å); atoms in no particular order

C1: at (1.202, 2.622, 5.052)
H2: at (-0.054, -4.854, -3.478)
H3: at (-1.902, -2.979, -1.913)
C4: at (0.462, -2.718, -3.379)
H5: at (2.397, 0.852, 5.067)
C6: at (-0.062, 3.063, 3.086)
H7: at (-1.234, -0.912, -4.498)
H8: at (1.713, 0.196, 2.786)
H9: at (0.542, -2.622, -4.464)
C10: at (0.321, 0.477, 0.426)
C11: at (0.343, -1.035, -1.514)
H12: at (-0.752, 3.691, 2.536)
C13: at (-0.923, -0.621, -3.502)
F14: at (1.580, 2.966, 6.294)
H15: at (-2.078, -4.802, -2.169)
C16: at (1.317, 1.104, 3.216)
H17: at (1.030, -1.660, -0.953)
C18: at (-1.024, 0.933, -1.659)
H19: at (1.002, -0.242, 0.865)
C20: at (-0.028, 1.563, 1.132)
H21: at (-0.710, 2.282, 0.693)
H22: at (-0.054, 4.336, 4.836)
C23: at (0.423, 1.898, 2.485)
C24: at (-1.412, 0.554, -2.934)
C25: at (-0.037, -1.428, -2.795)
C26: at (-0.134, 0.139, -0.925)
H27: at (-2.098, 1.176, -3.492)
H28: at (-1.413, 1.848, -1.238)
H29: at (1.475, -2.917, -3.020)
C30: at (-1.519, -3.895, -2.343)
C31: at (-0.401, -3.912, -3.066)
C32: at (1.708, 1.459, 4.497)
C33: at (0.320, 3.437, 4.369)

SMILES: C=CCc1cccc(/C=C/c2ccc(F)cc2)c1

---

C1: at (0.393, 0.787, -0.472)
P2: at (-0.106, -1.769, -0.816)
H3: at (0.829, 2.676, -1.394)
H4: at (1.387, 0.359, -0.609)
C5: at (-0.505, -0.686, 2.208)
H6: at (0.988, 2.136, 1.053)
H7: at (-0.725, 1.737, 1.090)
H8: at (-0.962, -2.095, -2.755)
H9: at (1.476, -0.278, 1.792)
H10: at (-0.888, 2.243, -1.393)
C11: at (0.574, 0.285, 2.035)
O12: at (1.177, -2.026, -0.183)
O13: at (-0.582, -0.263, -0.660)
O14: at (-1.373, -2.564, -0.351)
H15: at (0.228, 1.443, -2.509)
O16: at (-0.086, -2.084, -2.361)
C17: at (0.124, 1.855, -1.507)
H18: at (0.726, 0.780, 2.992)
C19: at (0.272, 1.320, 0.945)
H20: at (-1.583, -2.403, 0.584)
N21: at (-1.362, -1.454, 2.314)

SMILES: C[C@@H](CCC#N)OP(=O)(O)O

---

H1: at (2.853, 2.336, 1.614)
C2: at (-0.153, -0.953, -0.481)
C3: at (-0.276, 1.235, 0.545)
H4: at (-2.536, -1.261, -2.030)
C5: at (-0.775, -2.128, -1.152)
H6: at (-1.960, 0.195, -0.243)
H7: at (-2.541, -3.035, -1.901)
C8: at (1.225, -0.965, -0.249)
H9: at (-2.809, -2.020, -0.466)
O10: at (-0.098, -3.080, -1.488)
H11: at (-0.872, 2.085, 0.852)
C12: at (1.846, 0.104, 0.370)
C13: at (-2.262, -2.111, -1.405)
N14: at (0.512, 4.271, 2.125)
C15: at (1.104, 1.222, 0.777)
N16: at (1.131, 3.373, 1.805)
C17: at (-0.893, 0.159, -0.075)
C18: at (1.795, 2.320, 1.421)
H19: at (1.792, -1.829, -0.565)
H20: at (2.914, 0.081, 0.544)

SMILES: CC(=O)c1ccc(C=[N+]=[N-])cc1

---

C1: at (0.320, -0.987, -1.311)
C2: at (-0.316, 0.259, 2.693)
O3: at (1.981, -0.276, 1.425)
C4: at (0.157, 0.240, -3.283)
H5: at (-0.651, 2.352, 2.879)
H6: at (-1.722, 1.065, 0.619)
H7: at (1.900, -2.070, -0.402)
C8: at (0.998, -0.462, -2.373)
H9: at (0.281, -2.611, 0.090)
C10: at (-1.149, 0.236, -2.889)
O11: at (-1.800, 1.652, 1.376)
C12: at (0.986, -0.845, 1.060)
S13: at (-1.361, -0.623, -1.420)
H14: at (0.263, 1.894, 1.439)
O15: at (-0.218, -0.730, 1.649)
C16: at (0.895, -1.744, -0.151)
H17: at (-1.996, 0.683, -3.380)
C18: at (-0.577, 1.615, 2.082)
H19: at (-1.162, -0.058, 3.296)
H20: at (2.065, -0.573, -2.496)
H21: at (0.505, 0.723, -4.181)
H22: at (0.600, 0.260, 3.280)

SMILES: O=C(Cc1cccs1)OCCO

---

O1: at (1.990, -1.222, -1.964)
H2: at (-2.145, 2.238, 0.995)
H3: at (-2.433, 4.416, -0.154)
C4: at (-1.525, 4.250, -0.732)
C5: at (-0.546, 2.286, -1.976)
H6: at (-1.595, -0.154, 0.805)
C7: at (-1.298, 0.528, 0.017)
H8: at (3.276, -2.191, 0.886)
C9: at (0.453, -2.180, 2.512)
C10: at (-0.236, -2.758, 3.662)
H11: at (-0.464, -1.801, -2.186)
C12: at (1.016, -1.679, 1.570)
H13: at (1.577, -0.043, 0.369)
H14: at (0.298, 0.574, -2.955)
C15: at (1.717, -1.124, 0.413)
C16: at (1.213, -1.729, -0.899)
C17: at (-0.241, 0.936, -2.090)
H18: at (1.333, -2.819, -0.829)
H19: at (-1.651, 4.716, -1.708)
C20: at (-0.254, -1.424, -1.184)
H21: at (2.902, -1.213, -1.653)
H22: at (-0.863, -1.995, -0.483)
H23: at (-1.155, -2.213, 3.868)
O24: at (3.130, -1.322, 0.504)
H25: at (0.394, -2.709, 4.549)
H26: at (-0.254, 2.966, -2.767)
C27: at (-0.609, 0.036, -1.089)
H28: at (-0.710, 4.765, -0.223)
C29: at (-1.229, 2.782, -0.866)
H30: at (-0.489, -3.800, 3.479)
C31: at (-1.603, 1.881, 0.127)

SMILES: CC#C[C@@H](O)[C@H](O)Cc1ccc(C)cc1

---

H1: at (1.917, 0.865, -1.181)
C2: at (1.418, 1.274, -0.309)
H3: at (-2.299, -2.162, 0.062)
C4: at (-0.526, -0.990, 0.478)
H5: at (3.198, 1.581, 0.776)
H6: at (-1.796, 0.166, -0.823)
H7: at (-0.907, -0.558, 1.407)
Br8: at (-0.554, 2.597, -1.816)
H9: at (-0.470, 1.796, 0.524)
H10: at (0.541, -1.160, 0.630)
C11: at (-0.065, 1.341, -0.378)
C12: at (-1.229, -2.311, 0.199)
H13: at (-1.089, -3.015, 1.016)
H14: at (-0.840, -2.771, -0.710)
H15: at (1.632, 2.079, 1.625)
C16: at (2.120, 1.664, 0.752)
H17: at (-0.325, -0.403, -1.590)
C18: at (-0.729, 0.005, -0.661)

SMILES: C=C[C@@H](Br)CCC

---

C1: at (0.357, 0.202, 0.597)
C2: at (0.477, -0.508, -0.737)
O3: at (-1.350, 0.972, -0.817)
F4: at (-0.151, -1.743, -0.647)
H5: at (1.124, 0.977, 0.667)
H6: at (-0.434, -1.195, 2.146)
O7: at (-1.686, 1.271, 1.382)
H8: at (0.285, 1.191, -2.061)
O9: at (1.547, -0.894, 2.345)
H10: at (1.496, -0.677, -1.075)
C11: at (0.489, -0.707, 1.803)
C12: at (-1.001, 0.875, 0.490)
H13: at (-0.817, -0.161, -2.445)
C14: at (-0.334, 0.395, -1.647)

SMILES: O=C[C@@H]1C(=O)OC[C@@H]1F

---

H1: at (1.016, -1.478, -2.173)
C2: at (0.437, -0.663, -1.760)
H3: at (0.518, 1.689, 0.366)
H4: at (2.364, -0.129, 0.731)
C5: at (-2.176, 0.654, 1.181)
H6: at (-2.776, 0.358, 2.034)
H7: at (2.141, -1.696, -0.060)
N8: at (-0.921, 0.492, 1.224)
H9: at (-0.297, -0.195, -2.403)
H10: at (-0.826, 1.317, -0.734)
H11: at (1.132, -1.226, 1.321)
C12: at (0.624, -0.246, -0.507)
H13: at (-2.691, 1.083, 0.316)
C14: at (-0.172, 0.905, 0.043)
C15: at (1.624, -0.867, 0.418)

SMILES: C=NCC(=C)C